Enthalpies of isomers of C6H9N2O2P, calculated (isolated molecules, 298.15 K, from a machine-learned potential, ±0.2 kcal/mol)

isomer	ΔH relative to the lowest isomer listed (kcal/mol)
C[P@](C/C=N/O)c1cnoc1	0.1
C[P@](C/C=N\O)c1cnoc1	0.0